Conformers (calculated, gas phase, atoms numbered as in the SMILES, hydrogens last, ±0.4 kJ/mol)

**N#Cc1ccc(/C=C\OCC(F)(F)F)cc1**

conformer: shape, relative energy (kJ/mol)
1: C5-C6-C7-C8 -4°; C7-C8-O9-C10 173°; C8-O9-C10-C11 -87°; O9-C10-C11-F12 -177°, 0.0
2: C5-C6-C7-C8 -178°; C7-C8-O9-C10 169°; C8-O9-C10-C11 -87°; O9-C10-C11-F12 62°, 0.0
3: C5-C6-C7-C8 -179°; C7-C8-O9-C10 166°; C8-O9-C10-C11 -89°; O9-C10-C11-F12 62°, 0.2

**N#Cc1ccc(/C=C/OCCl)cc1**

1: C5-C6-C7-C8 -23°; C7-C8-O9-C10 -7°; C8-O9-C10-Cl11 78°, 0.0
2: C5-C6-C7-C8 19°; C7-C8-O9-C10 -179°; C8-O9-C10-Cl11 -72°, 2.3
3: C5-C6-C7-C8 -22°; C7-C8-O9-C10 -2°; C8-O9-C10-Cl11 -177°, 11.5
4: C5-C6-C7-C8 -164°; C7-C8-O9-C10 -162°; C8-O9-C10-Cl11 -160°, 18.4

**N#Cc1ccc(/C=C\OCCl)cc1**

1: C5-C6-C7-C8 1°; C7-C8-O9-C10 174°; C8-O9-C10-Cl11 -73°, 0.0
2: C5-C6-C7-C8 176°; C7-C8-O9-C10 -171°; C8-O9-C10-Cl11 -171°, 13.9
3: C5-C6-C7-C8 172°; C7-C8-O9-C10 -166°; C8-O9-C10-Cl11 -166°, 14.0
4: C5-C6-C7-C8 -64°; C7-C8-O9-C10 -27°; C8-O9-C10-Cl11 -62°, 21.9